Computed enthalpies of homolysis (isolated molecules, 298.15 K, machine-learned potential, ±0.5 kcal/mol)

CSCCCC1CCC1

{"bond": "C-S", "radicals_formed": "C[S] + [CH2]CCC1CCC1", "enthalpy_of_homolysis_kcal_per_mol": 72.8}
{"bond": "C-S", "radicals_formed": "[CH3] + [S]CCCC1CCC1", "enthalpy_of_homolysis_kcal_per_mol": 73.1}
{"bond": "C-C", "radicals_formed": "[CH2]SC + [CH2]CC1CCC1", "enthalpy_of_homolysis_kcal_per_mol": 81.6}
{"bond": "C-C", "radicals_formed": "[CH2]CSC + [CH2]C1CCC1", "enthalpy_of_homolysis_kcal_per_mol": 87.4}
{"bond": "C-C", "radicals_formed": "[CH2]CCSC + [CH]1CCC1", "enthalpy_of_homolysis_kcal_per_mol": 90.2}
{"bond": "C-H", "radicals_formed": "CS[CH]CCC1CCC1 + [H]", "enthalpy_of_homolysis_kcal_per_mol": 92.7}
{"bond": "C-H", "radicals_formed": "[CH2]SCCCC1CCC1 + [H]", "enthalpy_of_homolysis_kcal_per_mol": 93.5}
{"bond": "C-H", "radicals_formed": "CSC[CH]CC1CCC1 + [H]", "enthalpy_of_homolysis_kcal_per_mol": 97.5}
{"bond": "C-H", "radicals_formed": "CSCCC[C]1CCC1 + [H]", "enthalpy_of_homolysis_kcal_per_mol": 98.5}
{"bond": "C-H", "radicals_formed": "CSCC[CH]C1CCC1 + [H]", "enthalpy_of_homolysis_kcal_per_mol": 98.5}
{"bond": "C-H", "radicals_formed": "CSCCCC1C[CH]C1 + [H]", "enthalpy_of_homolysis_kcal_per_mol": 100.0}
{"bond": "C-H", "radicals_formed": "CSCCCC1[CH]CC1 + [H]", "enthalpy_of_homolysis_kcal_per_mol": 100.5}

CSCCCC=O

{"bond": "C-S", "radicals_formed": "[CH3] + O=CCCC[S]", "enthalpy_of_homolysis_kcal_per_mol": 73.2}
{"bond": "C-S", "radicals_formed": "C[S] + [CH2]CCC=O", "enthalpy_of_homolysis_kcal_per_mol": 73.4}
{"bond": "C-C", "radicals_formed": "[CH2]SC + [CH2]CC=O", "enthalpy_of_homolysis_kcal_per_mol": 82.1}
{"bond": "C-C", "radicals_formed": "[CH2]CSC + [CH2]C=O", "enthalpy_of_homolysis_kcal_per_mol": 82.5}
{"bond": "C-C", "radicals_formed": "[CH2]CCSC + [CH]=O", "enthalpy_of_homolysis_kcal_per_mol": 84.4}
{"bond": "C-H", "radicals_formed": "CSCCC[C]=O + [H]", "enthalpy_of_homolysis_kcal_per_mol": 89.6}
{"bond": "C-H", "radicals_formed": "CSCC[CH]C=O + [H]", "enthalpy_of_homolysis_kcal_per_mol": 91.2}
{"bond": "C-H", "radicals_formed": "CS[CH]CCC=O + [H]", "enthalpy_of_homolysis_kcal_per_mol": 92.9}
{"bond": "C-H", "radicals_formed": "[CH2]SCCCC=O + [H]", "enthalpy_of_homolysis_kcal_per_mol": 93.2}
{"bond": "C-H", "radicals_formed": "CSC[CH]CC=O + [H]", "enthalpy_of_homolysis_kcal_per_mol": 97.8}

CSCCCC=[N+]=[N-]

{"bond": "C-C", "radicals_formed": "[CH2]CSC + [CH2]C=[N+]=[N-]", "enthalpy_of_homolysis_kcal_per_mol": 70.7}
{"bond": "C-S", "radicals_formed": "C[S] + [CH2]CCC=[N+]=[N-]", "enthalpy_of_homolysis_kcal_per_mol": 73.2}
{"bond": "C-S", "radicals_formed": "[CH3] + [N-]=[N+]=CCCC[S]", "enthalpy_of_homolysis_kcal_per_mol": 73.3}
{"bond": "C-H", "radicals_formed": "CSCC[CH]C=[N+]=[N-] + [H]", "enthalpy_of_homolysis_kcal_per_mol": 74.1}
{"bond": "C-C", "radicals_formed": "[CH2]SC + [CH2]CC=[N+]=[N-]", "enthalpy_of_homolysis_kcal_per_mol": 82.5}
{"bond": "C-C", "radicals_formed": "[CH2]CCSC + [CH]=[N+]=[N-]", "enthalpy_of_homolysis_kcal_per_mol": 86.4}
{"bond": "C-H", "radicals_formed": "CS[CH]CCC=[N+]=[N-] + [H]", "enthalpy_of_homolysis_kcal_per_mol": 92.0}
{"bond": "C-H", "radicals_formed": "[CH2]SCCCC=[N+]=[N-] + [H]", "enthalpy_of_homolysis_kcal_per_mol": 93.5}
{"bond": "C-H", "radicals_formed": "CSCCC[C]=[N+]=[N-] + [H]", "enthalpy_of_homolysis_kcal_per_mol": 95.7}
{"bond": "C-H", "radicals_formed": "CSC[CH]CC=[N+]=[N-] + [H]", "enthalpy_of_homolysis_kcal_per_mol": 97.8}

CSCCCCC(=O)O

{"bond": "C-S", "radicals_formed": "C[S] + [CH2]CCCC(=O)O", "enthalpy_of_homolysis_kcal_per_mol": 72.8}
{"bond": "C-S", "radicals_formed": "[CH3] + O=C(O)CCCC[S]", "enthalpy_of_homolysis_kcal_per_mol": 73.0}
{"bond": "C-C", "radicals_formed": "[CH2]SC + [CH2]CCC(=O)O", "enthalpy_of_homolysis_kcal_per_mol": 81.8}
{"bond": "C-C", "radicals_formed": "[CH2]CCSC + [CH2]C(=O)O", "enthalpy_of_homolysis_kcal_per_mol": 86.2}
{"bond": "C-C", "radicals_formed": "[CH2]CSC + [CH2]CC(=O)O", "enthalpy_of_homolysis_kcal_per_mol": 88.5}
{"bond": "C-H", "radicals_formed": "CS[CH]CCCC(=O)O + [H]", "enthalpy_of_homolysis_kcal_per_mol": 92.4}
{"bond": "C-H", "radicals_formed": "[CH2]SCCCCC(=O)O + [H]", "enthalpy_of_homolysis_kcal_per_mol": 93.1}
{"bond": "C-C", "radicals_formed": "[CH2]CCCSC + O=[C]O", "enthalpy_of_homolysis_kcal_per_mol": 93.4}
{"bond": "C-H", "radicals_formed": "CSCCC[CH]C(=O)O + [H]", "enthalpy_of_homolysis_kcal_per_mol": 94.0}
{"bond": "C-H", "radicals_formed": "CSC[CH]CCC(=O)O + [H]", "enthalpy_of_homolysis_kcal_per_mol": 97.1}
{"bond": "C-H", "radicals_formed": "CSCC[CH]CC(=O)O + [H]", "enthalpy_of_homolysis_kcal_per_mol": 99.5}
{"bond": "C-O", "radicals_formed": "CSCCCC[C]=O + [OH]", "enthalpy_of_homolysis_kcal_per_mol": 109.1}
{"bond": "O-H", "radicals_formed": "CSCCCCC([O])=O + [H]", "enthalpy_of_homolysis_kcal_per_mol": 109.2}

CSCCCCCO

{"bond": "C-S", "radicals_formed": "C[S] + [CH2]CCCCO", "enthalpy_of_homolysis_kcal_per_mol": 72.7}
{"bond": "C-S", "radicals_formed": "[CH3] + OCCCCC[S]", "enthalpy_of_homolysis_kcal_per_mol": 72.9}
{"bond": "C-C", "radicals_formed": "[CH2]SC + [CH2]CCCO", "enthalpy_of_homolysis_kcal_per_mol": 81.5}
{"bond": "C-C", "radicals_formed": "[CH2]CCCSC + [CH2]O", "enthalpy_of_homolysis_kcal_per_mol": 86.2}
{"bond": "C-C", "radicals_formed": "[CH2]CSC + [CH2]CCO", "enthalpy_of_homolysis_kcal_per_mol": 88.1}
{"bond": "C-C", "radicals_formed": "[CH2]CCSC + [CH2]CO", "enthalpy_of_homolysis_kcal_per_mol": 89.1}
{"bond": "C-H", "radicals_formed": "CS[CH]CCCCO + [H]", "enthalpy_of_homolysis_kcal_per_mol": 92.7}
{"bond": "C-H", "radicals_formed": "[CH2]SCCCCCO + [H]", "enthalpy_of_homolysis_kcal_per_mol": 93.2}
{"bond": "C-O", "radicals_formed": "[CH2]CCCCSC + [OH]", "enthalpy_of_homolysis_kcal_per_mol": 94.1}
{"bond": "C-H", "radicals_formed": "CSCCCC[CH]O + [H]", "enthalpy_of_homolysis_kcal_per_mol": 95.0}
{"bond": "C-H", "radicals_formed": "CSCC[CH]CCO + [H]", "enthalpy_of_homolysis_kcal_per_mol": 96.6}
{"bond": "C-H", "radicals_formed": "CSC[CH]CCCO + [H]", "enthalpy_of_homolysis_kcal_per_mol": 98.0}
{"bond": "C-H", "radicals_formed": "CSCCC[CH]CO + [H]", "enthalpy_of_homolysis_kcal_per_mol": 99.3}
{"bond": "O-H", "radicals_formed": "CSCCCCC[O] + [H]", "enthalpy_of_homolysis_kcal_per_mol": 104.4}

CSCCCCF

{"bond": "C-S", "radicals_formed": "C[S] + [CH2]CCCF", "enthalpy_of_homolysis_kcal_per_mol": 73.0}
{"bond": "C-S", "radicals_formed": "[CH3] + FCCCC[S]", "enthalpy_of_homolysis_kcal_per_mol": 73.2}
{"bond": "C-C", "radicals_formed": "[CH2]SC + [CH2]CCF", "enthalpy_of_homolysis_kcal_per_mol": 81.8}
{"bond": "C-C", "radicals_formed": "[CH2]CSC + [CH2]CF", "enthalpy_of_homolysis_kcal_per_mol": 89.4}
{"bond": "C-C", "radicals_formed": "[CH2]CCSC + [CH2]F", "enthalpy_of_homolysis_kcal_per_mol": 92.1}
{"bond": "C-H", "radicals_formed": "CS[CH]CCCF + [H]", "enthalpy_of_homolysis_kcal_per_mol": 93.0}
{"bond": "C-H", "radicals_formed": "[CH2]SCCCCF + [H]", "enthalpy_of_homolysis_kcal_per_mol": 93.9}
{"bond": "C-H", "radicals_formed": "CSC[CH]CCF + [H]", "enthalpy_of_homolysis_kcal_per_mol": 97.5}
{"bond": "C-H", "radicals_formed": "CSCCC[CH]F + [H]", "enthalpy_of_homolysis_kcal_per_mol": 99.6}
{"bond": "C-H", "radicals_formed": "CSCC[CH]CF + [H]", "enthalpy_of_homolysis_kcal_per_mol": 100.2}
{"bond": "C-F", "radicals_formed": "[CH2]CCCSC + [F]", "enthalpy_of_homolysis_kcal_per_mol": 113.5}

CSCCCCc1ccccc1

{"bond": "C-S", "radicals_formed": "C[S] + [CH2]CCCc1ccccc1", "enthalpy_of_homolysis_kcal_per_mol": 73.4}
{"bond": "C-S", "radicals_formed": "[CH3] + [S]CCCCc1ccccc1", "enthalpy_of_homolysis_kcal_per_mol": 73.8}
{"bond": "C-C", "radicals_formed": "[CH2]CCSC + [CH2]c1ccccc1", "enthalpy_of_homolysis_kcal_per_mol": 78.1}
{"bond": "C-C", "radicals_formed": "[CH2]SC + [CH2]CCc1ccccc1", "enthalpy_of_homolysis_kcal_per_mol": 82.4}
{"bond": "C-H", "radicals_formed": "CSCCC[CH]c1ccccc1 + [H]", "enthalpy_of_homolysis_kcal_per_mol": 88.9}
{"bond": "C-C", "radicals_formed": "[CH2]CSC + [CH2]Cc1ccccc1", "enthalpy_of_homolysis_kcal_per_mol": 89.5}
{"bond": "C-H", "radicals_formed": "CS[CH]CCCc1ccccc1 + [H]", "enthalpy_of_homolysis_kcal_per_mol": 93.2}
{"bond": "C-H", "radicals_formed": "[CH2]SCCCCc1ccccc1 + [H]", "enthalpy_of_homolysis_kcal_per_mol": 94.0}
{"bond": "C-H", "radicals_formed": "CSC[CH]CCc1ccccc1 + [H]", "enthalpy_of_homolysis_kcal_per_mol": 96.5}
{"bond": "C-H", "radicals_formed": "CSCC[CH]Cc1ccccc1 + [H]", "enthalpy_of_homolysis_kcal_per_mol": 98.3}
{"bond": "C-C", "radicals_formed": "[CH2]CCCSC + [c]1ccccc1", "enthalpy_of_homolysis_kcal_per_mol": 103.6}
{"bond": "C-H", "radicals_formed": "CSCCCCc1c[c]ccc1 + [H]", "enthalpy_of_homolysis_kcal_per_mol": 112.5}
{"bond": "C-H", "radicals_formed": "CSCCCCc1[c]cccc1 + [H]", "enthalpy_of_homolysis_kcal_per_mol": 112.6}
{"bond": "C-H", "radicals_formed": "CSCCCCc1cc[c]cc1 + [H]", "enthalpy_of_homolysis_kcal_per_mol": 112.9}

CSCCCP(C)(C)=O

{"bond": "C-S", "radicals_formed": "[CH3] + CP(C)(=O)CCC[S]", "enthalpy_of_homolysis_kcal_per_mol": 73.3}
{"bond": "C-S", "radicals_formed": "C[S] + [CH2]CCP(C)(C)=O", "enthalpy_of_homolysis_kcal_per_mol": 73.8}
{"bond": "C-C", "radicals_formed": "[CH2]SC + [CH2]CP(C)(C)=O", "enthalpy_of_homolysis_kcal_per_mol": 81.6}
{"bond": "C-P", "radicals_formed": "CSCCC[P](C)=O + [CH3]", "enthalpy_of_homolysis_kcal_per_mol": 85.6}
{"bond": "C-P", "radicals_formed": "[CH2]CCSC + C[P](C)=O", "enthalpy_of_homolysis_kcal_per_mol": 85.8}
{"bond": "C-C", "radicals_formed": "[CH2]CSC + [CH2]P(C)(C)=O", "enthalpy_of_homolysis_kcal_per_mol": 89.4}
{"bond": "C-H", "radicals_formed": "CS[CH]CCP(C)(C)=O + [H]", "enthalpy_of_homolysis_kcal_per_mol": 92.8}
{"bond": "C-H", "radicals_formed": "[CH2]SCCCP(C)(C)=O + [H]", "enthalpy_of_homolysis_kcal_per_mol": 93.4}
{"bond": "C-H", "radicals_formed": "CSC[CH]CP(C)(C)=O + [H]", "enthalpy_of_homolysis_kcal_per_mol": 96.3}
{"bond": "C-H", "radicals_formed": "CSCC[CH]P(C)(C)=O + [H]", "enthalpy_of_homolysis_kcal_per_mol": 98.6}
{"bond": "C-H", "radicals_formed": "[CH2]P(C)(=O)CCCSC + [H]", "enthalpy_of_homolysis_kcal_per_mol": 103.0}